Enthalpies of isomers, computed (gas phase, 298.15 K):

**C15H16N6O3 (±4 kJ/mol)**

isomer	enthalpy above the lowest of these (kJ/mol)
CC(=O)c1cc(/C=N/[C@H]2CC[C@@]2(C#N)CNc2cc(O)on2)[nH]n1	295
N#Cc1nnc(OCCO)nc1/C(=C\CCc1cc[nH]c1)C(N)=O	173
NC(=O)c1cnc(Nc2cc(OC(=O)C3CCCC3)cnn2)nc1	0

**C8H11N3O2 (±2 kJ/mol)**

isomer	enthalpy above the lowest of these (kJ/mol)
CC(C)(C)c1cnc([N+](=O)[O-])cn1	270
COC(=O)c1cnc(N(C)C)cn1	31
CC(=O)Oc1cnc(N(C)C)cn1	19
CC(=O)Oc1cnc(N(C)C)nc1	0

**C15H18O (±1.1 kJ/mol)**

isomer	enthalpy above the lowest of these (kJ/mol)
C(/Oc1ccccc1)=C(\C1CCC1)C1CC1	6
C(/Oc1ccccc1)=C(/C1CCC1)C1CC1	0

**C7H10F3N5OS (±1.1 kJ/mol)**

isomer	enthalpy above the lowest of these (kJ/mol)
CN(C)CNc1nnc(/C=N\OC(F)(F)F)s1	1
CN(C)CNc1nnc(/C=N/OC(F)(F)F)s1	0

**C14H20N2O4S (±4 kJ/mol)**

isomer	enthalpy above the lowest of these (kJ/mol)
C=C(O[C@H](C(C)=O)S(C)(=O)=O)c1cnnc(C(C)(C)C)c1	298
O=C(C[C@H]1CCC[C@@H]1S(=O)(=O)c1nnco1)C1CCCC1	234
O=S(=O)(N[C@H]1CC[C@H]2OCOCC[C@@H]2N1)c1ccccc1	153
CCOc1ncc(S(C)(=O)=O)c(C(=O)C2CCCCC2)n1	112
COC(=O)c1c(N)c(CCO)c(C)c(SC)c1NC(C)=O	0

**C6H14O2Si (±0.8 kJ/mol)**

isomer	enthalpy above the lowest of these (kJ/mol)
C[Si](C)(C)/C=C(/O)CO	7
C[Si](C)(C)/C=C(\O)CO	0

**C8H13N (±0.8 kJ/mol)**

isomer	enthalpy above the lowest of these (kJ/mol)
C=CC/N=C\CC1CC1	13
C=CC/N=C/CC1CC1	0

**C6H8N2S (±0.8 kJ/mol)**

isomer	enthalpy above the lowest of these (kJ/mol)
N[C@H]1N[C@H]1c1cccs1	8
N[C@H]1N[C@@H]1c1cccs1	0